Reaction enthalpies from bond strengths, computed (gas phase, 298.15 K, bond dissociation enthalpies in kJ/mol, machine-learned potential, ±2 kJ/mol):

CN(C)C=CS(C)=O + methane, C -> CC=CS(C)=O + dimethylamine, CNC: ΔH 28.4 kJ/mol
  broken: C-N in CN(C)C=CS(C)=O 408.5, C-H in methane, C 438.0
  formed: C-C in CC=CS(C)=O 425.5, N-H in dimethylamine, CNC 392.6